## Bond dissociation enthalpies, calculated (isolated molecules, 298.15 K, from a machine-learned potential, ±0.5 kcal/mol)

### C=Cc1[nH]ccc1Cl

| bond | radicals formed | bond dissociation enthalpy (kcal/mol) |
| --- | --- | --- |
| N-H | C=CC1=C(Cl)C=C[N]1 + [H] (hydrogen atom) | 88.5 |
| C-Cl | C=Cc1[c]cc[nH]1 + [Cl] (chlorine atom) | 102.1 |
| C-H | C=[C]c1[nH]ccc1Cl + [H] (hydrogen atom) | 104.3 |
| C-H | [CH]=Cc1[nH]ccc1Cl + [H] (hydrogen atom) | 110.8 |
| C-H | C=Cc1[nH][c]cc1Cl + [H] (hydrogen atom) | 119.9 |
| C-H | C=Cc1[nH]c[c]c1Cl + [H] (hydrogen atom) | 121.1 |
| C-C | [CH]=C (vinyl radical) + Clc1[c][nH]cc1 | 127.5 |

### COc1ccc(-c2ccc(CF)s2)cc1

| bond | radicals formed | bond dissociation enthalpy (kcal/mol) |
| --- | --- | --- |
| C-O | [CH3] (methyl radical) + [O]c1ccc(-c2ccc(CF)s2)cc1 | 61.7 |
| C-H | COc1ccc(-c2ccc([CH]F)s2)cc1 + [H] (hydrogen atom) | 85.0 |
| C-F | [CH2]c1ccc(-c2ccc(OC)cc2)s1 + [F] (fluorine atom) | 94.6 |
| C-H | [CH2]Oc1ccc(-c2ccc(CF)s2)cc1 + [H] (hydrogen atom) | 97.7 |
| C-O | C[O] (methoxy radical) + FCc1ccc(-c2cc[c]cc2)s1 | 102.2 |
| C-C | COc1ccc(-c2cc[c]s2)cc1 + [CH2]F | 108.4 |
| C-H | COc1c[c]c(-c2ccc(CF)s2)cc1 + [H] (hydrogen atom) | 112.5 |
| C-H | COc1[c]cc(-c2ccc(CF)s2)cc1 + [H] (hydrogen atom) | 112.7 |
| C-H | COc1ccc(-c2[c]cc(CF)s2)cc1 + [H] (hydrogen atom) | 115.2 |
| C-H | COc1ccc(-c2c[c]c(CF)s2)cc1 + [H] (hydrogen atom) | 115.5 |
| C-C | COc1cc[c]cc1 + FCc1cc[c]s1 | 124.5 |